Relaxed molecules, calculated positions (Å). Atoms in the order of the SMILES, hydrogens last

**FC(F)(F)O/C=C\Cl**

{"atoms": ["F", "C", "F", "F", "O", "C", "C", "Cl", "H", "H"],
 "positions": [[-0.636, 2.125, -1.525], [-0.33, 0.865, -1.316], [0.738, 0.553, -2.052], [-1.334, 0.099, -1.742], [-0.098, 0.709, 0.005], [0.245, -0.564, 0.398], [0.333, -0.876, 1.684], [0.012, 0.238, 2.942], [0.451, -1.283, -0.38], [0.618, -1.868, 1.989]]}

Angles: F1–C2–F3 109°, F1–C2–F4 109°, F1–C2–O5 108°, F3–C2–F4 107°, F3–C2–O5 112°, F4–C2–O5 112°, C2–O5–C6 115°, O5–C6–C7 121°, C6–C7–Cl8 123°

**COC(=O)[C@@H]1CC[C@@H](N)CC1**

{"atoms": ["C", "O", "C", "O", "C", "C", "C", "C", "N", "C", "C", "H", "H", "H", "H", "H", "H", "H", "H", "H", "H", "H", "H", "H", "H", "H"],
 "positions": [[-3.451, 0.769, 2.354], [-2.642, 0.336, 1.255], [-1.421, 0.9, 1.209], [-1.04, 1.708, 2.018], [-0.611, 0.362, 0.058], [-0.085, -1.037, 0.411], [0.767, -1.592, -0.724], [1.918, -0.658, -1.066], [2.656, -1.2, -2.204], [1.382, 0.72, -1.422], [0.54, 1.297, -0.291], [-3.626, 1.839, 2.295], [-4.382, 0.222, 2.265], [-2.961, 0.543, 3.297], [-1.283, 0.264, -0.799], [-0.92, -1.705, 0.622], [0.514, -0.963, 1.323], [0.157, -1.721, -1.622], [1.153, -2.577, -0.454], [2.546, -0.554, -0.169], [3.431, -0.593, -2.441], [3.054, -2.1, -1.969], [2.213, 1.392, -1.649], [0.786, 0.626, -2.333], [1.152, 1.445, 0.601], [0.152, 2.278, -0.566]]}

Angles: C1–O2–C3 114°, O2–C3–O4 123°, O2–C3–C5 111°, O4–C3–C5 126°, C3–C5–C6 109°, C3–C5–C11 111°, C6–C5–C11 111°, C5–C6–C7 111°, C6–C7–C8 112°, C7–C8–N9 109°, C7–C8–C10 110°, N9–C8–C10 109°, C8–C10–C11 111°, C5–C11–C10 111°

**CC(=O)C/C(=C\C=O)C1CC1**

{"atoms": ["C", "C", "O", "C", "C", "C", "C", "O", "C", "C", "C", "H", "H", "H", "H", "H", "H", "H", "H", "H", "H", "H", "H"],
 "positions": [[1.515, 2.507, 1.341], [1.038, 1.416, 0.425], [1.227, 1.435, -0.769], [0.326, 0.253, 1.11], [-0.544, -0.53, 0.172], [-1.713, -0.049, -0.291], [-2.261, 1.269, 0.037], [-1.688, 2.137, 0.67], [-0.01, -1.844, -0.248], [-0.425, -2.513, -1.522], [0.934, -1.88, -1.431], [2.043, 2.086, 2.196], [2.157, 3.195, 0.801], [0.638, 3.034, 1.719], [1.108, -0.393, 1.519], [-0.248, 0.653, 1.945], [-2.321, -0.661, -0.945], [-3.282, 1.454, -0.336], [0.265, -2.493, 0.575], [-1.157, -2.02, -2.142], [-0.486, -3.591, -1.519], [1.086, -0.943, -1.944], [1.797, -2.524, -1.362]]}

Angles: C1–C2–O3 123°, C1–C2–C4 115°, O3–C2–C4 122°, C2–C4–C5 113°, C4–C5–C6 122°, C4–C5–C9 116°, C6–C5–C9 122°, C5–C6–C7 125°, C6–C7–O8 126°, C5–C9–C10 123°, C5–C9–C11 118°, C10–C9–C11 60°, C9–C10–C11 61°, C9–C11–C10 60°